Reaction thermochemistry (calculated, gas phase, 298.15 K, ±3 kJ/mol)

| reaction | type | heat of reaction (kJ/mol) | Gibbs energy of reaction (kJ/mol) | log10 K |
| --- | --- | --- | --- | --- |
| CON=Cc1ccco1 + ClCl -> CON=Cc1cc(Cl)co1 + Cl | chlorination of the aromatic ring | -103 | -103 | 18.1 |
| CON=Cc1ccco1 + ClCl -> CON=Cc1occc1Cl + Cl | chlorination of the aromatic ring | -104 | -104 | 18.1 |
| CON=Cc1ccco1 + ClCl -> ClCON=Cc1ccco1 + Cl | chlorination of a saturated carbon | -128 | -124 | 21.8 |
| CON=Cc1ccco1 + C -> C=NOC + Cc1ccco1 | exchange of groups with methane | 32 | 22 | -3.8 |
| CON=Cn1ccnc1 + O[N+](=O)[O-] -> CON=Cn1cncc1[N+](=O)[O-] + O | nitration of the aromatic ring with nitric acid | -98 | -92 | 16.2 |
| CON=Cn1ccnc1 + ClCl -> ClCON=Cn1ccnc1 + Cl | chlorination of a saturated carbon | -128 | -124 | 21.7 |
| CON=Cn1ccnc1 + ClCl -> CON=Cn1cnc(Cl)c1 + Cl | chlorination of the aromatic ring | -115 | -113 | 19.8 |
| CON=Cn1ccnc1 + [H][H] -> CONCn1ccnc1 | hydrogenation of the C=N bond | -65 | -28 | 4.9 |